**Reaction enthalpies from bond strengths, calculated (gas phase, 298.15 K, bond dissociation enthalpies in kJ/mol, machine-learned potential, ±2 kJ/mol)**

NC1CCC(C(=O)O)C1 + O → NC1CCC(O)C1 + O=CO: ΔH 61.6 kJ/mol
  broken: C-C in NC1CCC(C(=O)O)C1 377.8, O-H in O 496.4
  formed: C-O in NC1CCC(O)C1 401.0, C-H in O=CO 411.6

CN(C)C(=O)CC#N + S → CS + CNC(=O)CC#N: ΔH -15.3 kJ/mol
  broken: C-N in CN(C)C(=O)CC#N 374.6, S-H in S 380.5
  formed: C-S in CS 311.1, N-H in CNC(=O)CC#N 459.3